Bonds broken and formed, calculated (gas phase, 298.15 K, bond dissociation enthalpies in kJ/mol, ±1.8 kJ/mol)

CC#CCCO + ammonia, N → NCO + CC#CC
Broken: C-C in CC#CCCO 320, N-H in ammonia, N 449
Formed: C-N in NCO 369, C-H in CC#CC 380
ΔH = 769 - 749 = 20 kJ/mol